**Bond lengths and angles, calculated (gas phase, atoms numbered as in the SMILES, hydrogens last)**

C=C[C@H](Br)CCN

bond: length (Å)
C1=C2: 1.332
C2-C3: 1.486
C3-Br4: 1.975
C3-C5: 1.518
C5-C6: 1.520
C6-N7: 1.462
C1-H8: 1.082
C1-H9: 1.080
C2-H10: 1.084
C3-H11: 1.086
C5-H12: 1.095
C5-H13: 1.091
C6-H14: 1.095
C6-H15: 1.089
N7-H16: 1.012
N7-H17: 1.010

angle: value (degrees)
C1-C2-C3: 123.0
C2-C3-Br4: 107.8
C2-C3-C5: 113.2
Br4-C3-C5: 109.2
C3-C5-C6: 113.8
C5-C6-N7: 110.0

C=C[C@H](C=O)OC/C=C/Br

bond: length (Å)
C1=C2: 1.331
C2-C3: 1.499
C3-C4: 1.523
C4=O5: 1.204
C3-O6: 1.409
O6-C7: 1.423
C7-C8: 1.498
C8=C9: 1.328
C9-Br10: 1.880
C1-H11: 1.080
C1-H12: 1.079
C2-H13: 1.083
C3-H14: 1.095
C4-H15: 1.106
C7-H16: 1.095
C7-H17: 1.088
C8-H18: 1.082
C9-H19: 1.080

angle: value (degrees)
C1-C2-C3: 124.0
C2-C3-C4: 107.5
C2-C3-O6: 110.0
C4-C3-O6: 109.5
C3-C4-O5: 124.0
C3-O6-C7: 112.8
O6-C7-C8: 111.9
C7-C8-C9: 121.7
C8-C9-Br10: 122.9

C=CC/C=C\[C@H]1C[C@H]1C#N

bond: length (Å)
C1=C2: 1.332
C2-C3: 1.506
C3-C4: 1.497
C4=C5: 1.336
C5-C6: 1.474
C6-C7: 1.501
C7-C8: 1.507
C8-C9: 1.438
C9#N10: 1.157
C8-C6: 1.525
C1-H11: 1.081
C1-H12: 1.080
C2-H13: 1.084
C3-H14: 1.093
C3-H15: 1.092
C4-H16: 1.083
C5-H17: 1.084
C6-H18: 1.080
C7-H19: 1.079
C7-H20: 1.078
C8-H21: 1.079

angle: value (degrees)
C1-C2-C3: 125.4
C2-C3-C4: 114.1
C3-C4-C5: 126.5
C4-C5-C6: 125.7
C5-C6-C7: 119.4
C5-C6-C8: 119.3
C7-C6-C8: 59.7
C6-C7-C8: 60.9
C7-C8-C9: 118.7
C7-C8-C6: 59.4
C9-C8-C6: 119.0
C8-C9-N10: 179.0